Conformers, computed (gas phase, atoms numbered as in the SMILES, hydrogens last, machine-learned potential, ±0.4 kJ/mol)

CC(=O)Oc1ccnc(OC(C)=O)c1

| conformer | shape | energy above the lowest (kJ/mol) |
| --- | --- | --- |
| 1 | C1-C2-O4-C5 177°; C2-O4-C5-C6 135°; N8-C9-O10-C11 113°; C9-O10-C11-C12 -179° | 0.00 |
| 2 | C1-C2-O4-C5 -178°; C2-O4-C5-C6 -136°; N8-C9-O10-C11 -99°; C9-O10-C11-C12 176° | 0.05 |
| 3 | C1-C2-O4-C5 -178°; C2-O4-C5-C6 51°; N8-C9-O10-C11 110°; C9-O10-C11-C12 -178° | 0.34 |
| 4 | C1-C2-O4-C5 179°; C2-O4-C5-C6 -48°; N8-C9-O10-C11 122°; C9-O10-C11-C12 -179° | 0.56 |
| 5 | C1-C2-O4-C5 178°; C2-O4-C5-C6 130°; N8-C9-O10-C11 -48°; C9-O10-C11-C12 -22° | 10.32 |

O=C[C@@H](Br)/C=C\C(=O)O

| conformer | shape | energy above the lowest (kJ/mol) |
| --- | --- | --- |
| 1 | O1-C2-C3-Br4 -122°; C2-C3-C5-C6 137°; C5-C6-C7-O8 1°; C6-C7-O9-H14 -180° | 0.00 |
| 2 | O1-C2-C3-Br4 -120°; C2-C3-C5-C6 143°; C5-C6-C7-O8 -179°; C6-C7-O9-H14 179° | 7.90 |
| 3 | O1-C2-C3-Br4 167°; C2-C3-C5-C6 123°; C5-C6-C7-O8 6°; C6-C7-O9-H14 180° | 10.55 |
| 4 | O1-C2-C3-Br4 -179°; C2-C3-C5-C6 -46°; C5-C6-C7-O8 0°; C6-C7-O9-H14 180° | 12.13 |

14
O=C[C@@H](Br)/C=C\C(=O)O conformer 1, 0.00 kJ/mol
O -0.466 -3.006 0.037
C 0.589 -2.427 -0.015
C 0.708 -0.953 -0.325
Br 1.865 -0.869 -1.910
C -0.592 -0.313 -0.642
C -1.011 0.881 -0.208
C -0.233 1.780 0.670
O 0.877 1.594 1.105
O -0.937 2.895 0.946
H 1.546 -2.942 0.158
H 1.263 -0.431 0.448
H -1.249 -0.891 -1.279
H -1.984 1.245 -0.501
H -0.376 3.436 1.515

14
O=C[C@@H](Br)/C=C\C(=O)O conformer 2, 7.90 kJ/mol
O 1.526 -1.627 2.063
C 1.485 -0.440 1.872
C 0.878 0.184 0.635
Br 2.364 1.174 -0.187
C 0.358 -0.815 -0.331
C -0.734 -0.728 -1.100
C -1.699 0.382 -1.222
O -2.666 0.330 -1.939
O -1.419 1.474 -0.477
H 1.900 0.282 2.593
H 0.162 0.951 0.904
H 0.947 -1.722 -0.392
H -0.984 -1.556 -1.748
H -2.120 2.110 -0.672

14
O=C[C@@H](Br)/C=C\C(=O)O conformer 3, 10.55 kJ/mol
O -0.993 -2.527 0.702
C -0.045 -2.414 -0.027
C 0.685 -1.082 -0.159
Br 2.377 -1.378 -1.082
C -0.123 -0.112 -0.952
C -0.522 1.098 -0.549
C -0.195 1.712 0.757
O 0.549 1.279 1.602
O -0.849 2.881 0.900
H 0.337 -3.250 -0.636
H 0.926 -0.695 0.824
H -0.418 -0.444 -1.940
H -1.131 1.702 -1.205
H -0.597 3.229 1.765

14
O=C[C@@H](Br)/C=C\C(=O)O conformer 4, 12.13 kJ/mol
O -0.925 1.293 -1.816
C -1.039 1.399 -0.624
C 0.201 1.496 0.260
Br -0.302 1.616 2.141
C 1.232 0.428 0.065
C 1.028 -0.889 -0.039
C -0.296 -1.526 0.062
O -1.344 -0.957 0.253
O -0.209 -2.861 -0.070
H -2.008 1.514 -0.119
H 0.649 2.464 0.047
H 2.254 0.778 0.015
H 1.867 -1.552 -0.182
H -1.108 -3.203 0.008